# Computed isomers of C12H22P2 (isolated molecules, 298.15 K, ±0.2 kcal/mol)

isomer                                    relative enthalpy (kcal/mol)
C#CC1C[C@@H](P(C)C)C[C@H](P(C)C)C1        1.8
C#C[C@H]1C[C@@H](P(C)C)C[C@@H](P(C)C)C1   0.1
C#C[C@@H]1C[C@@H](P(C)C)C[C@@H](P(C)C)C1  0.0